Calculated effects of one substituent (isolated molecules, 298.15 K, machine-learned potential, ±0.6 kcal/mol)

Bond dissociation enthalpy

substituent      molecule                          product                                   bond dissociation enthalpy (kcal/mol)
methylsulfonyl   CS(=O)(=O)C(c1ccccc1)c1ccc(F)cc1  CS(=O)(=O)C(c1[c]cccc1)c1ccc(F)cc1 + [H]  112.0
fluoromethyl     FCC(c1ccccc1)c1ccc(F)cc1          FCC(c1[c]cccc1)c1ccc(F)cc1 + [H]          112.0
H                Fc1ccc(Cc2ccccc2)cc1              Fc1ccc(Cc2[c]cccc2)cc1 + [H]              112.6
methoxycarbonyl  COC(=O)C(c1ccccc1)c1ccc(F)cc1     COC(=O)C(c1[c]cccc1)c1ccc(F)cc1 + [H]     112.8
acetoxy          CC(=O)OC(c1ccccc1)c1ccc(F)cc1     CC(=O)OC(c1[c]cccc1)c1ccc(F)cc1 + [H]     113.0

substituent    molecule                 product                          bond dissociation enthalpy (kcal/mol)
hydroxymethyl  CC(=O)OCN(C=O)CCO        CC(=O)OCN([C]=O)CCO + [H]        94.7
4-pyridyl      CC(=O)OCN(C=O)Cc1ccncc1  CC(=O)OCN([C]=O)Cc1ccncc1 + [H]  95.4
H              CC(=O)OCN(C)C=O          CC(=O)OCN(C)[C]=O + [H]          95.7
cyclobutyl     CC(=O)OCN(C=O)CC1CCC1    CC(=O)OCN([C]=O)CC1CCC1 + [H]    95.9
chloromethyl   CC(=O)OCN(C=O)CCCl       CC(=O)OCN([C]=O)CCCl + [H]       96.0

Deprotonation enthalpy

substituent     molecule                          product                               deprotonation enthalpy (kcal/mol)
sulfooxy        CS(=O)(=O)Cc1cccc(OS(=O)(=O)O)c1  CS(=O)(=O)[CH-]c1cccc(OS(=O)(=O)O)c1  340.2
dihydroxyboryl  CS(=O)(=O)Cc1cccc(B(O)O)c1        CS(=O)(=O)[CH-]c1cccc(B(O)O)c1        349.3
hydroperoxy     CS(=O)(=O)Cc1cccc(OO)c1           CS(=O)(=O)[CH-]c1cccc(OO)c1           349.7
oxiranyl        CS(=O)(=O)Cc1cccc(C2CO2)c1        CS(=O)(=O)[CH-]c1cccc(C2CO2)c1        350.4
methylthio      CSc1cccc(CS(C)(=O)=O)c1           CSc1cccc([CH-]S(C)(=O)=O)c1           350.8